## Enthalpies of isomers, computed (isolated molecules, 298.15 K)

### C14H22N2OS (±0.3 kcal/mol)

| isomer | relative enthalpy (kcal/mol) |
| --- | --- |
| CN(C)[C@H]1CCCC[C@H](NC(=O)c2cccs2)C1 | 0.0 |
| CN(C)[C@H]1CCCC[C@@H](NC(=O)c2cccs2)C1 | 1.3 |

### C8H10N2O3 (±0.2 kcal/mol)

| isomer | relative enthalpy (kcal/mol) |
| --- | --- |
| CC(=O)NCOC(=O)/C=C/CC#N | 0.0 |
| CC(=O)NCOC(=O)/C=C\CC#N | 1.5 |

### C11H22Si (±0.2 kcal/mol)

| isomer | relative enthalpy (kcal/mol) |
| --- | --- |
| C=C[C@@H]1CC[C@@H]([Si](C)(C)C)CC1 | 0.0 |
| C=C[C@@H]1CC[C@H]([Si](C)(C)C)CC1 | 1.8 |

### C15H23ClN6OSi (±0.3 kcal/mol)

| isomer | relative enthalpy (kcal/mol) |
| --- | --- |
| C=C[C@]12C[C@H]1CC[C@H]2N[C@@H]([C@H](Cl)Oc1nnn(C#N)n1)[Si](C)(C)C | 0.0 |
| C=C[C@]12C[C@H]1CC[C@H]2N[C@@H]([C@@H](Cl)Oc1nnn(C#N)n1)[Si](C)(C)C | 1.3 |
| C=C[C@]12C[C@H]1CC[C@H]2N[C@H]([C@@H](Cl)Oc1nnn(C#N)n1)[Si](C)(C)C | 1.5 |

### C6H12OSi (±0.4 kcal/mol)

| isomer | relative enthalpy (kcal/mol) |
| --- | --- |
| CC(=O)C[SiH2]C1CC1 | 0.0 |
| OC[C@H]1C[C@H]1/C=C/[SiH3] | 25.6 |
| [SiH3]CO/C=C/C1CC1 | 37.9 |

### C17H18O (±0.3 kcal/mol)

| isomer | relative enthalpy (kcal/mol) |
| --- | --- |
| Cc1ccc(/C=C\OCc2ccc(C)cc2)cc1 | 0.0 |
| Cc1ccc(/C=C/OCc2ccc(C)cc2)cc1 | 0.1 |

### C5H11NS (±0.17 kcal/mol)

| isomer | relative enthalpy (kcal/mol) |
| --- | --- |
| C/C(=C\S)N(C)C | 0.0 |
| C/C(=C/S)N(C)C | 1.3 |

### C15H17NO2 (±0.3 kcal/mol)

| isomer | relative enthalpy (kcal/mol) |
| --- | --- |
| CC(C)(C)[C@H]1C(=O)OC[C@@H]1c1ccc(C#N)cc1 | 0.0 |
| CC(C)(C)[C@H]1C(=O)OC[C@H]1c1ccc(C#N)cc1 | 2.3 |